Calculated positions (Å) and forces (eV/Å, ±0.009), distorted molecules. Atoms in the order of the SMILES, hydrogens last

CC(C)/C(Cc1ccncc1)=N/O:

Energy above the relaxed shape: 0.930 eV

atom x y z Fx Fy Fz
C1 1.268 -1.625 -0.398 0.026 -0.007 0.008
C2 -0.085 -1.754 -1.092 -0.009 0.010 -0.015
C3 0.076 -1.695 -2.611 -0.023 -0.020 0.006
C4 -1.055 -0.703 -0.619 0.006 0.010 0.003
C5 -0.681 0.753 -0.666 -0.033 0.010 0.002
C6 -0.004 1.236 0.595 0.790 0.655 -0.640
C7 -0.427 0.839 1.861 0.068 0.006 1.306
C8 0.237 1.328 2.978 1.013 0.909 -1.931
N9 1.320 2.214 2.780 -4.727 -4.391 11.900
C10 1.670 2.548 1.709 3.125 2.962 -8.756
C11 1.072 2.115 0.532 -0.829 -0.621 -1.420
N12 -2.185 -1.139 -0.208 -0.018 -0.011 0.006
O13 -3.038 -0.092 0.202 -0.014 -0.013 0.012
H14 1.754 -0.681 -0.648 -0.005 0.003 -0.002
H15 1.168 -1.672 0.686 -0.001 -0.003 -0.001
H16 1.926 -2.432 -0.718 -0.002 -0.002 0.002
H17 -0.530 -2.714 -0.830 -0.002 -0.013 0.003
H18 -0.884 -1.815 -3.112 0.010 0.006 0.002
H19 0.513 -0.748 -2.928 0.007 0.013 -0.006
H20 0.740 -2.491 -2.946 0.006 0.000 -0.002
H21 -0.012 0.923 -1.509 0.008 0.007 -0.001
H22 -1.584 1.341 -0.832 -0.009 -0.011 0.001
H23 -1.261 0.161 1.976 -0.034 -0.029 -0.014
H24 -0.078 1.027 3.969 0.421 0.343 0.027
H25 2.512 3.228 1.673 0.246 0.220 -0.418
H26 1.451 2.457 -0.422 -0.042 -0.043 -0.060
H27 -3.837 -0.570 0.435 0.023 0.010 -0.013

O[C@@H]1C=C1c1ccc(C(F)(F)F)cc1:

Energy above the relaxed shape: 10.451 eV

atom x y z Fx Fy Fz
O1 2.378 -2.082 -2.780 -3.118 -1.609 3.350
C2 2.782 -1.453 -1.506 -25.852 -13.591 3.494
C3 2.080 -2.520 0.040 -2.163 10.679 -7.231
C4 1.700 -1.331 -0.378 -1.157 0.819 -2.297
C5 0.398 -0.397 -0.186 2.443 -11.428 9.520
C6 0.111 0.573 -0.866 2.081 7.089 -9.030
C7 -0.750 1.554 -0.515 -3.214 2.731 1.392
C8 -1.408 1.357 0.722 -2.278 5.653 -2.922
C9 -2.608 2.362 1.092 1.551 -9.835 2.662
F10 -2.442 3.479 0.669 -0.405 5.671 -1.495
F11 -3.658 1.660 0.554 -0.436 1.655 -0.052
F12 -2.848 2.260 2.476 0.280 1.289 -1.782
C13 -1.216 0.320 1.509 0.608 -2.864 0.798
C14 -0.436 -0.707 1.178 0.744 4.552 -10.458
H15 1.485 -2.703 -2.487 3.795 2.773 -1.326
H16 3.480 -1.085 -1.595 22.081 11.383 -1.908
H17 2.399 -3.215 0.505 3.642 -8.832 5.797
H18 0.822 0.752 -1.787 -1.495 -0.184 1.494
H19 -0.955 2.507 -1.143 0.435 -1.936 1.170
H20 -1.523 0.151 2.457 -1.835 0.790 2.906
H21 0.140 -1.078 1.805 4.293 -4.803 5.917

CCCC(=O)C(N)=O:

Energy above the relaxed shape: 1.150 eV

atom x y z Fx Fy Fz
C1 -0.400 -2.683 -0.781 0.021 0.008 0.026
C2 0.030 -1.599 0.197 -0.008 -0.011 -0.035
C3 -0.158 -0.212 -0.388 0.010 -0.015 0.012
C4 0.252 0.887 0.544 0.216 -0.174 0.591
O5 0.693 0.715 1.660 0.030 -0.222 0.085
C6 0.082 2.319 0.010 5.825 -3.256 15.223
N7 0.451 3.256 0.902 0.496 0.486 1.247
O8 -0.295 2.506 -0.974 -6.560 3.122 -17.107
H9 -0.262 -3.675 -0.354 0.000 -0.005 -0.006
H10 0.179 -2.631 -1.703 0.001 -0.003 0.003
H11 -1.452 -2.575 -1.044 -0.023 -0.001 -0.007
H12 1.077 -1.734 0.473 -0.014 0.010 0.001
H13 -0.539 -1.679 1.124 0.012 0.005 -0.016
H14 0.405 -0.080 -1.316 0.010 -0.023 -0.015
H15 -1.198 -0.028 -0.672 -0.024 -0.019 -0.006
H16 0.387 4.226 0.658 0.013 -0.030 0.028
H17 0.800 2.963 1.797 -0.009 0.126 -0.025

CO[C@@](O)(C[S@@](C)=O)c1ccncc1:

Energy above the relaxed shape: 0.254 eV

atom x y z Fx Fy Fz
C1 0.657 1.707 -2.585 0.346 -5.876 2.005
O2 0.896 1.788 -1.157 -0.024 0.722 -0.317
C3 0.972 0.580 -0.451 -0.067 0.041 -0.384
O4 1.948 -0.227 -1.035 -0.006 0.004 -0.026
C5 1.411 1.026 0.952 -0.038 0.047 -0.031
S6 1.805 -0.298 2.127 -0.001 -0.011 -0.002
C7 0.169 -0.709 2.736 0.014 0.020 -0.011
O8 2.266 -1.471 1.318 0.011 -0.010 0.009
C9 -0.394 -0.099 -0.435 -0.002 0.008 -0.006
C10 -0.553 -1.447 -0.715 -0.018 -0.028 0.003
C11 -1.827 -2.004 -0.627 0.028 -0.013 -0.010
N12 -2.919 -1.317 -0.290 -0.016 0.016 0.014
C13 -2.756 -0.013 -0.040 0.061 -0.004 -0.022
C14 -1.530 0.635 -0.101 -0.048 -0.007 0.001
H15 -0.271 1.092 -2.737 0.576 0.829 -0.120
H16 1.485 1.094 -3.022 -0.599 0.839 0.089
H17 0.589 2.631 -2.958 -0.222 3.438 -1.206
H18 2.224 -0.875 -0.360 0.015 -0.019 0.004
H19 2.339 1.581 0.823 0.015 0.012 -0.001
H20 0.669 1.678 1.412 0.009 -0.011 -0.002
H21 0.325 -1.491 3.475 0.000 -0.011 0.011
H22 -0.465 -1.069 1.932 -0.008 -0.001 -0.002
H23 -0.255 0.173 3.214 -0.006 -0.003 -0.003
H24 0.295 -2.057 -0.986 -0.005 0.000 -0.002
H25 -1.973 -3.056 -0.836 0.000 0.009 0.000
H26 -3.652 0.535 0.219 -0.019 0.011 0.006
H27 -1.462 1.696 0.096 0.004 -0.003 0.003

C=CCCC(=O)/C=C(/O)OC(C)=O:

Energy above the relaxed shape: 0.502 eV

atom x y z Fx Fy Fz
C1 -2.940 -2.487 -1.255 0.192 2.279 1.608
C2 -2.093 -1.445 -1.167 -0.720 -1.614 0.208
C3 -0.992 -1.274 -2.117 0.810 3.303 -0.797
C4 0.387 -1.306 -1.455 0.565 0.149 -0.981
C5 0.716 -0.162 -0.515 -1.769 0.399 -0.414
O6 -0.022 0.833 -0.473 0.659 -0.509 -0.072
C7 1.862 -0.356 0.315 0.617 1.106 0.956
C8 2.285 0.586 1.210 0.181 -2.234 -0.883
O9 3.413 0.364 1.902 -0.148 1.943 1.244
O10 1.702 1.749 1.451 0.482 1.244 0.048
C11 0.404 1.794 1.922 -0.812 -1.756 -0.063
C12 -0.231 3.082 1.632 0.112 1.597 3.169
O13 -0.091 0.835 2.444 0.271 0.641 0.047
H14 -2.925 -3.129 -2.057 0.135 -1.481 -1.685
H15 -3.722 -2.594 -0.533 -0.289 -0.172 0.256
H16 -2.147 -0.790 -0.317 0.001 0.315 0.135
H17 -1.093 -0.214 -2.587 0.163 -1.584 0.651
H18 -1.033 -1.955 -2.943 -0.073 -0.588 -0.270
H19 1.202 -1.325 -2.219 -0.562 0.082 0.333
H20 0.498 -2.232 -0.931 0.137 -0.650 0.554
H21 2.426 -1.264 0.243 0.200 -0.162 -0.004
H22 3.484 1.143 2.534 0.093 -1.488 -1.027
H23 -1.161 3.153 2.266 0.944 -0.030 -0.991
H24 -0.402 3.172 0.610 -0.475 0.012 -1.707
H25 0.468 3.915 1.934 -0.717 -0.804 -0.314

CCc1cc(-c2cccs2)on1:

Energy above the relaxed shape: 11.798 eV

atom x y z Fx Fy Fz
C1 -1.212 0.307 3.675 -0.490 2.330 -2.283
C2 -1.611 -0.625 2.519 2.261 -3.141 5.244
C3 -1.135 -0.327 1.229 -3.427 -0.995 -2.443
C4 0.034 -0.518 0.623 0.584 -0.699 4.604
C5 -0.002 -0.073 -0.512 -0.363 2.874 -14.940
C6 0.769 0.132 -1.885 3.264 -15.565 36.483
C7 0.738 0.604 -2.831 -14.020 15.638 -28.288
C8 1.708 0.830 -3.627 5.942 -0.608 -10.339
C9 2.782 0.219 -3.097 4.058 1.592 -3.855
S10 2.575 -0.153 -1.574 -0.869 -2.049 4.097
O11 -1.356 0.057 -0.837 6.281 1.855 -7.879
N12 -1.919 -0.160 0.158 -9.988 -0.583 10.943
H13 -1.368 1.358 3.289 -0.472 -0.840 1.081
H14 -1.437 0.132 4.714 -0.939 -0.296 -0.100
H15 -0.208 0.251 3.606 3.816 0.067 0.453
H16 -2.591 -0.639 2.648 -4.652 -0.375 -0.782
H17 -1.290 -1.689 2.989 -0.427 1.893 -1.736
H18 0.865 -0.618 1.021 7.508 -1.508 4.140
H19 -0.367 0.934 -3.329 2.416 -0.704 1.507
H20 1.635 0.745 -4.881 0.012 1.055 3.681
H21 3.741 0.095 -3.618 -0.494 0.059 0.414